**Conformers, computed (isolated molecules, atoms numbered as in the SMILES, hydrogens last, from a machine-learned potential, ±0.4 kJ/mol)**

CC[C@](O)(S)OC:

conformer,shape,ΔE (kJ/mol)
1,C1-C2-C3-O4 -175°; C2-C3-O4-H13 -171°; C2-C3-S5-H14 62°; C2-C3-O6-C7 -59°,0.0
2,C1-C2-C3-O4 -175°; C2-C3-O4-H13 -160°; C2-C3-S5-H14 67°; C2-C3-O6-C7 -168°,0.4
3,C1-C2-C3-O4 62°; C2-C3-O4-H13 -162°; C2-C3-S5-H14 72°; C2-C3-O6-C7 -167°,0.7
4,C1-C2-C3-O4 57°; C2-C3-O4-H13 -166°; C2-C3-S5-H14 -80°; C2-C3-O6-C7 -168°,1.6
5,C1-C2-C3-O4 -178°; C2-C3-O4-H13 46°; C2-C3-S5-H14 87°; C2-C3-O6-C7 -175°,4.8

17
CC[C@](O)(S)OC conformer 1, 0.0 kJ/mol
C 0.99 -0.53 -1.53
C 0.96 -0.46 -0.01
C -0.45 -0.42 0.57
O -0.29 -0.23 1.95
S -1.42 -1.93 0.22
O -1.26 0.57 0.00
C -0.76 1.89 0.12
H 2.02 -0.55 -1.88
H 0.49 0.32 -1.98
H 0.49 -1.43 -1.89
H 1.48 0.43 0.35
H 1.47 -1.31 0.43
H -1.16 -0.35 2.34
H -0.60 -2.73 0.89
H 0.09 2.06 -0.54
H -0.47 2.11 1.15
H -1.58 2.55 -0.17

17
CC[C@](O)(S)OC conformer 2, 0.4 kJ/mol
C 0.34 -1.58 -1.51
C -0.50 -1.30 -0.27
C -0.38 0.12 0.25
O -1.11 0.18 1.44
S -1.04 1.38 -0.95
O 0.97 0.39 0.42
C 1.29 1.56 1.16
H 0.04 -0.94 -2.34
H 1.39 -1.41 -1.31
H 0.21 -2.62 -1.81
H -1.56 -1.49 -0.46
H -0.19 -1.94 0.56
H -1.32 1.11 1.62
H -2.31 0.97 -0.84
H 0.93 1.49 2.18
H 2.37 1.63 1.16
H 0.88 2.45 0.68

17
CC[C@](O)(S)OC conformer 3, 0.7 kJ/mol
C -1.01 -2.02 0.67
C 0.28 -1.24 0.46
C 0.08 0.16 -0.09
O -0.67 0.89 0.83
S -0.76 0.19 -1.75
O 1.36 0.68 -0.29
C 1.45 2.07 -0.53
H -0.78 -2.97 1.16
H -1.50 -2.24 -0.27
H -1.69 -1.47 1.31
H 0.95 -1.76 -0.22
H 0.81 -1.10 1.40
H -1.04 1.66 0.38
H -1.97 -0.15 -1.28
H 1.13 2.64 0.35
H 0.86 2.37 -1.39
H 2.50 2.28 -0.72

17
CC[C@](O)(S)OC conformer 4, 1.6 kJ/mol
C 0.71 -2.06 -1.07
C 0.47 -0.56 -1.14
C -0.04 0.06 0.15
O 0.88 -0.23 1.16
S -1.66 -0.67 0.70
O -0.18 1.42 -0.11
C -0.39 2.25 1.02
H 1.42 -2.30 -0.29
H -0.22 -2.60 -0.87
H 1.11 -2.41 -2.02
H -0.24 -0.31 -1.92
H 1.40 -0.04 -1.37
H 0.47 -0.04 2.01
H -2.40 0.06 -0.14
H -0.59 3.24 0.63
H 0.50 2.29 1.65
H -1.24 1.91 1.61

CCC[C@](O)(CCl)OC:

conformer,shape,ΔE (kJ/mol)
1,C1-C2-C3-C4 -172°; C2-C3-C4-O5 62°; C3-C4-O5-H17 -171°; C3-C4-C6-Cl7 173°; C3-C4-O8-C9 -61°,0.0
2,C1-C2-C3-C4 -178°; C2-C3-C4-O5 -61°; C3-C4-O5-H17 53°; C3-C4-C6-Cl7 -66°; C3-C4-O8-C9 175°,1.1
3,C1-C2-C3-C4 175°; C2-C3-C4-O5 -178°; C3-C4-O5-H17 -176°; C3-C4-C6-Cl7 57°; C3-C4-O8-C9 -56°,1.2
4,C1-C2-C3-C4 70°; C2-C3-C4-O5 173°; C3-C4-O5-H17 -170°; C3-C4-C6-Cl7 168°; C3-C4-O8-C9 -63°,3.5
5,C1-C2-C3-C4 179°; C2-C3-C4-O5 -64°; C3-C4-O5-H17 175°; C3-C4-C6-Cl7 179°; C3-C4-O8-C9 67°,6.2

CCC[C@](O)(Cl)OC:

conformer,shape,ΔE (kJ/mol)
1,C1-C2-C3-C4 180°; C2-C3-C4-O5 -65°; C3-C4-O5-H16 172°; C3-C4-O7-C8 55°,0.0
2,C1-C2-C3-C4 180°; C2-C3-C4-O5 51°; C3-C4-O5-H16 169°; C3-C4-O7-C8 54°,1.6
3,C1-C2-C3-C4 178°; C2-C3-C4-O5 -60°; C3-C4-O5-H16 -152°; C3-C4-O7-C8 -172°,2.2
4,C1-C2-C3-C4 -177°; C2-C3-C4-O5 57°; C3-C4-O5-H16 -154°; C3-C4-O7-C8 -172°,2.2
5,C1-C2-C3-C4 178°; C2-C3-C4-O5 179°; C3-C4-O5-H16 50°; C3-C4-O7-C8 -178°,8.7

19
CCC[C@](O)(Cl)OC conformer 1, 0.0 kJ/mol
C -1.89 0.36 -1.75
C -0.82 -0.39 -0.97
C -0.66 0.19 0.43
C 0.40 -0.54 1.24
O -0.00 -1.83 1.44
Cl 0.51 0.31 2.89
O 1.66 -0.58 0.68
C 2.25 0.66 0.34
H -2.02 -0.06 -2.75
H -1.62 1.41 -1.87
H -2.85 0.31 -1.24
H -1.08 -1.45 -0.89
H 0.13 -0.35 -1.50
H -1.59 0.11 0.99
H -0.40 1.24 0.39
H 0.74 -2.30 1.84
H 3.26 0.43 0.02
H 1.71 1.14 -0.47
H 2.28 1.32 1.21

19
CCC[C@](O)(Cl)OC conformer 2, 1.6 kJ/mol
C 2.48 -0.07 1.21
C 0.97 0.07 1.34
C 0.31 0.13 -0.03
C -1.20 0.27 0.02
O -1.54 1.31 0.83
Cl -1.91 -1.30 0.74
O -1.81 0.48 -1.20
C -1.53 -0.45 -2.23
H 2.74 -0.99 0.67
H 2.91 0.77 0.66
H 2.96 -0.11 2.18
H 0.73 0.98 1.89
H 0.56 -0.76 1.90
H 0.55 -0.77 -0.59
H 0.67 1.00 -0.59
H -2.48 1.48 0.71
H -0.50 -0.35 -2.59
H -2.21 -0.22 -3.04
H -1.71 -1.47 -1.88

19
CCC[C@](O)(Cl)OC conformer 3, 2.2 kJ/mol
C -2.12 -1.01 -1.72
C -1.31 -0.21 -0.72
C 0.17 -0.57 -0.80
C 1.02 0.25 0.15
O 0.89 1.60 -0.13
Cl 2.79 -0.19 -0.12
O 0.67 -0.08 1.44
C 1.25 0.71 2.47
H -3.18 -0.76 -1.66
H -1.78 -0.81 -2.74
H -2.02 -2.08 -1.54
H -1.67 -0.40 0.30
H -1.43 0.86 -0.90
H 0.33 -1.62 -0.56
H 0.55 -0.39 -1.81
H 1.69 2.05 0.13
H 0.91 0.27 3.40
H 2.33 0.67 2.42
H 0.90 1.74 2.40

19
CCC[C@](O)(Cl)OC conformer 4, 2.2 kJ/mol
C -2.49 1.54 0.79
C -1.72 0.39 0.17
C -0.23 0.54 0.42
C 0.64 -0.53 -0.21
O 0.43 -0.57 -1.57
Cl 0.17 -2.19 0.46
O 1.94 -0.27 0.15
C 2.93 -1.06 -0.48
H -3.56 1.44 0.61
H -2.18 2.50 0.37
H -2.33 1.59 1.87
H -2.07 -0.56 0.58
H -1.90 0.35 -0.90
H -0.01 0.54 1.49
H 0.13 1.48 0.01
H 0.64 -1.45 -1.90
H 3.88 -0.75 -0.04
H 2.77 -2.12 -0.28
H 2.96 -0.88 -1.55

CCC[C@](O)(OC)C(C)C:

conformer,shape,ΔE (kJ/mol)
1,C1-C2-C3-C4 174°; C2-C3-C4-O5 -69°; C3-C4-O5-H18 177°; C3-C4-O6-C7 54°; C3-C4-C8-C9 -180°,0.0
2,C1-C2-C3-C4 179°; C2-C3-C4-O5 60°; C3-C4-O5-H18 -54°; C3-C4-O6-C7 180°; C3-C4-C8-C9 64°,0.1
3,C1-C2-C3-C4 64°; C2-C3-C4-O5 -76°; C3-C4-O5-H18 180°; C3-C4-O6-C7 54°; C3-C4-C8-C9 -178°,5.4
4,C1-C2-C3-C4 -176°; C2-C3-C4-O5 179°; C3-C4-O5-H18 -26°; C3-C4-O6-C7 63°; C3-C4-C8-C9 -51°,6.1
5,C1-C2-C3-C4 -165°; C2-C3-C4-O5 174°; C3-C4-O5-H18 177°; C3-C4-O6-C7 54°; C3-C4-C8-C9 78°,6.1